# Isomers (calculated, gas phase, 298.15 K)

## C6H12BrN (±0.18 kcal/mol)

isomer: ΔH relative to the lowest isomer listed (kcal/mol)
CC(C)[C@@H]1C[C@@H](Br)N1: 0.0
CC(C)[C@@H]1C[C@H](Br)N1: 1.6

## C13H13Br2ClFNS (±0.3 kcal/mol)

C=C[C@@H]1[C@@H](Br)CN[C@@H](Cl)[C@]1(Br)/C=C\c1ccc(F)s1: 5.0
C=C[C@@H]1[C@@H](Br)CN[C@@H](Cl)[C@]1(Br)/C=C/c1ccc(F)s1: 3.8
C=C[C@@H]1[C@@H](Br)CN[C@@H](Cl)[C@@]1(Br)/C=C\c1ccc(F)s1: 2.7
C=C[C@@H]1[C@@H](Br)CN[C@@H](Cl)[C@@]1(Br)/C=C/c1ccc(F)s1: 0.0

## C13H17N3O2S (±0.3 kcal/mol)

O=C(O)[C@@H]1CC[C@]2(S)NC[C@]2(Cc2cnccn2)C1: 0.7
O=C(O)[C@@H]1CC[C@@]2(S)NC[C@@]2(Cc2cnccn2)C1: 0.0
O=C(O)[C@@H]1CC[C@]2(S)NC[C@@]2(Cc2cnccn2)C1: 15.9
O=C(O)[C@@H]1CC[C@@]2(S)NC[C@]2(Cc2cnccn2)C1: 15.7

## C16H18N2O (±0.8 kcal/mol)

C(/C=C/[C@@H]1CCCCN1)=C\c1cccc2ncoc12: 42.7
c1cnc2cc(N[C@@]34CC[C@@H]3CCCO4)ccc2c1: 34.4
O=C(Nc1ccc2ccncc2c1)C1CCCCC1: 0.0
c1ccc(OC[C@@H]2CCCc3ncncc3C2)cc1: 25.1
c1ccc2c(O[C@@H]3CNC[C@H]4CC[C@H]43)cncc2c1: 47.1

## C12H13N3 (±0.7 kcal/mol)

N#CC[C@@](N)(C#N)CCc1ccccc1: 0.0
CN(C)/N=C/C=C/c1ccc(C#N)cc1: 34.8

## C11H20N2S (±0.6 kcal/mol)

C1CC[C@@H]2CS[C@@H]3NCN[C@@H]3[C@H]2CC1: 11.0
C1C[C@@H]2CSCN[C@@]23CCCN[C@@H]3C1: 0.0
CN(C)[C@@H]1CC[C@@H]2N[C@@H]3SCC[C@H]3[C@@H]21: 20.1

## C14H20FN3O4S (±0.3 kcal/mol)

CC[C@@H]1[C@@H](O)[C@H](F)[C@H](C=O)CN1C(=O)N[C@H]1C[C@H](C#N)[C@H](O)S1: 7.8
CC[C@@H]1[C@@H](O)[C@H](F)[C@@H](C=O)CN1C(=O)N[C@H]1C[C@@H](C#N)[C@@H](O)S1: 0.0
CC[C@@H]1[C@@H](O)[C@H](F)[C@H](C=O)CN1C(=O)N[C@@H]1C[C@@H](C#N)[C@H](O)S1: 5.9
CC[C@@H]1[C@@H](O)[C@H](F)[C@H](C=O)CN1C(=O)N[C@H]1C[C@@H](C#N)[C@@H](O)S1: 7.0

## C9H16N4O4SSi (±0.3 kcal/mol)

C/C(=N\OC(N)=O)N(O)c1snc([Si](C)(C)C)c1O: 0.0
C/C(=N/OC(N)=O)N(O)c1snc([Si](C)(C)C)c1O: 1.6